## Isomers, calculated (isolated molecules, 298.15 K)

### C8H11NO2 (±0.5 kcal/mol)

| isomer | relative enthalpy (kcal/mol) |
| --- | --- |
| C=C[C@@H](OC)OC/C=C/C#N | 58.6 |
| COCOc1cccc(N)c1 | 20.7 |
| CC(=O)CC(=O)/N=C/C1CC1 | 33.2 |
| C#C[C@@H]1CCN[C@H]1C(=O)OC | 48.8 |
| C=C[C@@H]1CC(=O)N(C(C)=O)C1 | 0.0 |
| CC(O)(O)Cc1ccncc1 | 0.3 |

### C5H6N2O3 (±0.2 kcal/mol)

| isomer | relative enthalpy (kcal/mol) |
| --- | --- |
| N#C[C@@H](N[C@@H]1CO1)C(=O)O | 1.2 |
| N#C[C@@H](N[C@H]1CO1)C(=O)O | 0.0 |

### C12H17N5O (±0.3 kcal/mol)

| isomer | relative enthalpy (kcal/mol) |
| --- | --- |
| C[C@@H](c1cnon1)[C@@H]1CCCCc2[nH]nnc2C1 | 0.0 |
| C[C@@H](c1cnon1)[C@H]1CCCCc2[nH]nnc2C1 | 0.4 |

### C7H5F2N5S (±0.7 kcal/mol)

| isomer | relative enthalpy (kcal/mol) |
| --- | --- |
| FC(F)[C@@H](c1cnccn1)c1nnns1 | 27.0 |
| FC(F)c1cnnn1/C=N/c1ccsn1 | 29.8 |
| FC(F)c1nc[nH]c1/N=C/c1ncns1 | 0.0 |
| FC(F)c1nsc(/C=C/c2nc[nH]n2)n1 | 3.7 |

### C5H8FNO (±0.18 kcal/mol)

| isomer | relative enthalpy (kcal/mol) |
| --- | --- |
| OC/N=C\C=C/CF | 5.3 |
| OC/N=C/C=C\CF | 2.2 |
| OC/N=C/C=C/CF | 0.0 |

### C7H12N2OS (±0.2 kcal/mol)

| isomer | relative enthalpy (kcal/mol) |
| --- | --- |
| O/N=C\[C@@H]1CN[C@H]2CSC[C@@H]12 | 0.2 |
| O/N=C\[C@@H]1CN[C@@H]2CSC[C@@H]12 | 5.3 |
| O/N=C/[C@@H]1CN[C@H]2CSC[C@H]12 | 5.9 |
| O/N=C/[C@@H]1CN[C@@H]2CSC[C@H]12 | 0.0 |

### C7H8F3NO (±0.2 kcal/mol)

| isomer | relative enthalpy (kcal/mol) |
| --- | --- |
| N#C[C@@H]1CCC[C@H](C(F)(F)F)O1 | 1.4 |
| N#C[C@@H]1CCC[C@@H](C(F)(F)F)O1 | 0.0 |

### C5H7NSi (±0.17 kcal/mol)

| isomer | relative enthalpy (kcal/mol) |
| --- | --- |
| C=C([SiH3])/C=C\C#N | 2.8 |
| C=C([SiH3])/C=C/C#N | 0.0 |